Computed positions (Å), relaxed molecules. Atoms in the order of the SMILES, hydrogens last

atom x y z
O1 -1.036 1.025 -4.751
N2 -1.459 1.310 -3.641
O3 -2.302 2.166 -3.414
C4 -0.915 0.573 -2.495
C5 0.082 -0.365 -2.718
C6 0.585 -1.063 -1.630
C7 0.112 -0.822 -0.336
C8 0.661 -1.597 0.787
C9 0.899 -1.148 2.027
C10 0.741 0.250 2.470
C11 1.118 0.652 3.825
O12 -0.257 0.477 3.486
C13 -0.909 0.118 -0.154
C14 -1.424 0.825 -1.231
H15 0.443 -0.535 -3.719
H16 1.362 -1.799 -1.783
H17 0.893 -2.634 0.571
H18 1.255 -1.848 2.772
H19 0.750 1.010 1.698
H20 1.418 1.675 4.010
H21 1.519 -0.095 4.500
H22 -1.323 0.277 0.833
H23 -2.213 1.549 -1.108

Bonds of each atom but hydrogen, with their lengths:
O1: N2 1.222
N2: O1 1.222, O3 1.223, C4 1.467
O3: N2 1.223
C4: N2 1.467, C5 1.387, C14 1.386
C5: C4 1.387, C6 1.387, H15 1.078
C6: C5 1.387, C7 1.399, H16 1.081
C7: C6 1.399, C8 1.471, C13 1.400
C8: C7 1.471, C9 1.340, H17 1.084
C9: C8 1.340, C10 1.475, H18 1.082
C10: C9 1.475, C11 1.463, O12 1.442, H19 1.083
C11: C10 1.463, O12 1.427, H20 1.082, H21 1.084
O12: C10 1.442, C11 1.427
C13: C7 1.400, C14 1.387, H22 1.082
C14: C4 1.386, C13 1.387, H23 1.078

Double bonds: O1=N2, C8=C9
Aromatic bonds: C4:C5, C4:C14, C5:C6, C6:C7, C7:C13, C13:C14

SMILES: O=[N+]([O-])c1ccc(/C=C\[C@@H]2CO2)cc1

atom x y z
C1 3.223 -3.329 0.301
C2 2.285 -2.575 0.403
C3 1.175 -1.680 0.523
C4 -0.006 -2.098 1.144
C5 -1.069 -1.214 1.268
C6 -0.976 0.079 0.767
C7 0.191 0.504 0.124
C8 0.342 1.862 -0.422
C9 -0.596 2.594 -1.039
C10 -1.978 2.128 -1.348
F11 -2.867 2.517 -0.340
C12 1.267 -0.380 0.028
H13 4.046 -3.993 0.211
H14 -0.074 -3.103 1.534
H15 -1.973 -1.530 1.769
H16 -1.796 0.770 0.901
H17 1.331 2.295 -0.320
H18 -0.334 3.593 -1.363
H19 -2.342 2.575 -2.272
H20 -2.030 1.044 -1.423
H21 2.186 -0.060 -0.446

Bonds of each atom but hydrogen, with their lengths:
C1: C2 1.208, H13 1.061
C2: C1 1.208, C3 1.431
C3: C2 1.431, C4 1.398, C12 1.394
C4: C3 1.398, C5 1.388, H14 1.080
C5: C4 1.388, C6 1.390, H15 1.081
C6: C5 1.390, C7 1.399, H16 1.081
C7: C6 1.399, C8 1.471, C12 1.396
C8: C7 1.471, C9 1.340, H17 1.084
C9: C8 1.340, C10 1.491, H18 1.082
C10: C9 1.491, F11 1.399, H19 1.089, H20 1.088
F11: C10 1.399
C12: C3 1.394, C7 1.396, H21 1.082

Double bond: C8=C9
Triple bond: C1#C2
Aromatic bonds: C3:C4, C3:C12, C4:C5, C5:C6, C6:C7, C7:C12

SMILES: C#Cc1cccc(/C=C\CF)c1

atom x y z
C1 1.041 -0.508 -2.927
C2 -0.303 -0.198 -2.285
C3 -0.167 -0.056 -0.778
C4 -1.485 0.247 -0.130
O5 -2.538 0.372 -0.669
O6 -1.500 0.402 1.264
N7 -0.256 0.251 1.842
C8 -0.344 0.402 3.095
N9 0.891 0.272 3.866
O10 1.933 0.029 3.289
O11 0.744 0.427 5.073
H12 1.458 -1.436 -2.535
H13 1.762 0.286 -2.733
H14 0.944 -0.615 -4.005
H15 -0.717 0.721 -2.699
H16 -1.021 -0.985 -2.511
H17 0.239 -0.963 -0.327
H18 0.539 0.733 -0.513
H19 -1.223 0.619 3.683

Bonds of each atom but hydrogen, with their lengths:
C1: C2 1.521, H12 1.090, H13 1.090, H14 1.088
C2: C1 1.521, C3 1.520, H15 1.090, H16 1.089
C3: C2 1.520, C4 1.500, H17 1.091, H18 1.091
C4: C3 1.500, O5 1.190, O6 1.403
O5: C4 1.190
O6: C4 1.403, N7 1.380
N7: O6 1.380, C8 1.265
C8: N7 1.265, N9 1.462, H19 1.080
N9: C8 1.462, O10 1.216, O11 1.226
O10: N9 1.216
O11: N9 1.226

Double bonds: C4=O5, N7=C8, N9=O10

SMILES: CCCC(=O)O/N=C/[N+](=O)[O-]

atom x y z
C1 3.060 -2.186 -0.522
C2 1.921 -3.186 -0.392
C3 0.621 -2.678 -0.990
O4 -0.298 -3.769 -0.928
C5 0.073 -1.501 -0.246
C6 -0.159 -0.312 -0.811
C7 -0.692 0.880 -0.142
C8 -0.648 2.106 -0.814
C9 -1.125 3.269 -0.225
C10 -1.658 3.189 1.049
N11 -2.167 4.409 1.683
O12 -2.620 4.312 2.815
O13 -2.106 5.448 1.043
C14 -1.732 1.990 1.745
C15 -1.249 0.840 1.143
H16 3.982 -2.596 -0.115
H17 3.240 -1.933 -1.568
H18 2.841 -1.260 0.010
H19 1.742 -3.433 0.656
H20 2.171 -4.118 -0.899
H21 0.794 -2.392 -2.034
H22 -1.145 -3.463 -1.260
H23 -0.135 -1.675 0.805
H24 0.084 -0.186 -1.862
H25 -0.226 2.148 -1.809
H26 -1.090 4.220 -0.733
H27 -2.165 1.972 2.733
H28 -1.317 -0.097 1.674

Bonds of each atom but hydrogen, with their lengths:
C1: C2 1.521, H16 1.088, H17 1.091, H18 1.090
C2: C1 1.521, C3 1.518, H19 1.091, H20 1.090
C3: C2 1.518, O4 1.428, C5 1.496, H21 1.096
O4: C3 1.428, H22 0.960
C5: C3 1.496, C6 1.337, H23 1.085
C6: C5 1.337, C7 1.467, H24 1.086
C7: C6 1.467, C8 1.399, C15 1.401
C8: C7 1.399, C9 1.388, H25 1.082
C9: C8 1.388, C10 1.383, H26 1.079
C10: C9 1.383, N11 1.466, C14 1.388
N11: C10 1.466, O12 1.223, O13 1.222
O12: N11 1.223
O13: N11 1.222
C14: C10 1.388, C15 1.385, H27 1.079
C15: C7 1.401, C14 1.385, H28 1.079

Double bonds: C5=C6, N11=O12
Aromatic bonds: C7:C8, C7:C15, C8:C9, C9:C10, C10:C14, C14:C15

SMILES: CC[C@@H](O)/C=C/c1ccc([N+](=O)[O-])cc1